## Conformers, computed (isolated molecules, atoms numbered as in the SMILES, hydrogens last, ±0.004 eV)

### CCO[C@@]1(S)CNCC[C@]1(CF)N(C)C

conformer: shape, ΔE (eV)
1: C1-C2-O3-C4 162°; C2-O3-C4-S5 -66°; O3-C4-S5-H21 140°; C9-C10-C11-F12 -39°; C9-C10-N13-C14 -167°; O3 on C4 equatorial; S5 on C4 axial; C11 on C10 axial; N13 on C10 equatorial, 0.000
2: C1-C2-O3-C4 159°; C2-O3-C4-S5 -63°; O3-C4-S5-H21 -103°; C9-C10-C11-F12 -57°; C9-C10-N13-C14 34°, 0.087
3: C1-C2-O3-C4 -170°; C2-O3-C4-S5 -48°; O3-C4-S5-H21 -103°; C9-C10-C11-F12 -57°; C9-C10-N13-C14 34°, 0.110
4: C1-C2-O3-C4 173°; C2-O3-C4-S5 -75°; O3-C4-S5-H21 168°; C9-C10-C11-F12 33°; C9-C10-N13-C14 32°; O3 on C4 axial; S5 on C4 equatorial; C11 on C10 equatorial; N13 on C10 axial, 0.160
5: C1-C2-O3-C4 166°; C2-O3-C4-S5 -68°; O3-C4-S5-H21 -126°; C9-C10-C11-F12 -39°; C9-C10-N13-C14 -65°; O3 on C4 axial; S5 on C4 equatorial; C11 on C10 equatorial; N13 on C10 axial, 0.203

### Cc1nc2ccc(CN)cc2[nH]1

1: C6-C7-C8-N9 148°; C7-C8-N9-H20 175°, 0.000
2: C6-C7-C8-N9 86°; C7-C8-N9-H20 -58°, 0.009
3: C6-C7-C8-N9 50°; C7-C8-N9-H20 63°, 0.021

### CO[C@@H]1C(=O)N[C@@H]1c1ccc([N+](=O)[O-])cc1

1: C1-O2-C3-C4 -78°; N6-C7-C8-C9 -29°; C10-C11-N12-O13 1°, 0.000
2: C1-O2-C3-C4 -177°; N6-C7-C8-C9 142°; C10-C11-N12-O13 0°, 0.011